Geometry and vibrations (calculated, isolated molecules, Å, at the energy minimum):

**c1ccc2c(CCc3nnco3)cncc2c1, C13H11N3O**

28
c1ccc2c(CCc3nnco3)cncc2c1
H 0.8890 1.3400 -3.6482
C -1.9236 1.2760 1.9693
C -1.6805 -2.0086 0.7120
N -1.4230 -0.6397 2.7800
H -0.6859 -2.2886 -2.5505
C -0.2939 -2.2665 0.0909
H 0.9945 -0.4132 1.6106
C 0.1216 -1.2139 -0.8996
H 1.9149 2.8538 -2.0097
O -2.0653 0.4026 0.9471
C 2.0657 2.4237 0.0790
C -0.1878 -1.3816 -2.2279
C -1.7266 -0.7752 1.5336
C 1.7119 2.1472 -1.2158
H -2.4272 -1.9347 -0.0777
C 1.1860 0.2881 0.8115
N 0.0796 -0.4878 -3.2152
H 0.4395 -2.3647 0.8908
C 0.6815 0.6215 -2.8622
C 0.7918 -0.0165 -0.5162
H -2.1316 2.3130 1.7824
C 1.0695 0.9278 -1.5340
N -1.5519 0.7262 3.0695
C 1.7999 1.4820 1.0972
H -0.3386 -3.2289 -0.4189
H 2.5513 3.3571 0.3254
H 2.0831 1.7036 2.1166
H -1.9438 -2.8424 1.3600

Frequencies (harmonic, cm-1): 32, 51, 70, 107, 111, 166, 193, 273, 286, 351, 395, 435, 450, 470, 489, 527, 568, 608, 655, 656, 662, 708, 743, 768, 800, 806, 852, 868, 881, 910, 934, 943, 965, 968, 982, 986, 1004, 1008, 1036, 1040, 1086, 1132, 1136, 1167, 1175, 1193, 1224, 1252, 1258, 1282, 1296, 1325, 1362, 1371, 1404, 1412, 1423, 1454, 1480, 1489, 1502, 1548, 1558, 1616, 1619, 1629, 1669, 3059, 3070, 3106, 3130, 3148, 3159, 3178, 3190, 3203, 3212, 3298
Zero-point energy: 138.1 kcal/mol
Entropy at 298.15 K (vibrations below 60 cm^-1 counted as 60): 473.4 J/(mol K)
Rotational constants (GHz): 0.733, 0.469, 0.341

**N=C(CN)OCc1ccc(N)cc1, C9H13N3O**

26
N=C(CN)OCc1ccc(N)cc1
H 1.1133 1.4620 2.9680
H 1.4277 0.9203 -1.7218
C 1.1250 0.8000 0.9281
H -4.2654 0.9367 -2.5924
C 1.4155 -0.6587 2.8343
H 1.7936 -0.8077 -1.9479
N -0.7582 1.8054 -1.5378
H 1.3342 -1.7613 4.5361
C -2.4007 0.1350 -2.3674
H 1.7183 -2.7321 2.3600
H 1.5688 -2.3942 -0.0734
H 0.9444 1.7863 0.5241
H 1.1058 -0.1328 4.7688
C 1.2072 0.6146 2.3008
C -1.0512 0.6294 -1.9031
H -2.8076 -0.4921 -1.5739
O -0.1654 -0.3816 -1.9290
C 1.1586 -0.0921 -1.4311
H -2.2390 -0.5138 -3.2319
C 1.4635 -1.5453 0.5904
C 1.5442 -1.7409 1.9614
H -3.1368 1.6602 -3.5108
H -1.6040 2.3668 -1.6124
N -3.3061 1.2489 -2.6032
N 1.5615 -0.8364 4.2123
C 1.2529 -0.2768 0.0518

Frequencies (harmonic, cm-1): 25, 42, 75, 99, 133, 195, 221, 235, 279, 289, 350, 377, 408, 418, 478, 491, 554, 592, 625, 651, 656, 737, 786, 830, 835, 850, 861, 880, 919, 955, 978, 985, 994, 1014, 1036, 1098, 1112, 1126, 1144, 1184, 1198, 1250, 1291, 1305, 1316, 1351, 1359, 1365, 1401, 1458, 1474, 1494, 1498, 1561, 1634, 1656, 1662, 1674, 1721, 3029, 3081, 3090, 3142, 3166, 3171, 3182, 3203, 3483, 3524, 3568, 3614, 3671
Zero-point energy: 137.4 kcal/mol
Entropy at 298.15 K (vibrations below 60 cm^-1 counted as 60): 467.1 J/(mol K)
Rotational constants (GHz): 1.799, 0.362, 0.344

**C1C[C@@H]2NCO[C@@H]2CN1, C6H12N2O**

21
C1C[C@@H]2NCO[C@@H]2CN1
C -0.1834 -0.8021 1.1735
N 1.5535 0.9644 0.9569
H 1.2875 -0.2243 2.6469
H 0.3881 -2.1290 -1.4489
H -0.5807 -1.5060 -2.8045
H -1.9084 0.3009 0.4790
C -0.2132 0.7771 -0.8080
H 2.1766 0.3059 0.5047
H 0.0446 0.9834 2.3706
O 0.4787 -0.1017 -1.6920
N -1.4264 -1.2125 -0.9053
H 0.2224 2.4581 0.4225
C 0.6789 0.2431 1.8737
H 1.4589 2.1128 -0.7801
C -0.2692 -1.3238 -1.7767
C 0.7803 1.6525 -0.0632
H -0.8967 1.4153 -1.3837
H -2.2034 -0.8552 -1.4470
H -0.8377 -1.3167 1.8781
C -1.0249 -0.1832 0.0628
H 0.4746 -1.5590 0.7407

Frequencies (harmonic, cm-1): 128, 159, 212, 295, 372, 386, 423, 514, 659, 718, 741, 798, 818, 861, 864, 910, 927, 971, 1004, 1015, 1032, 1070, 1089, 1130, 1138, 1172, 1186, 1221, 1240, 1259, 1308, 1330, 1345, 1356, 1364, 1378, 1399, 1410, 1414, 1471, 1477, 1486, 1499, 1504, 1550, 2973, 3024, 3032, 3042, 3051, 3076, 3091, 3096, 3098, 3100, 3512, 3518
Zero-point energy: 119.0 kcal/mol
Entropy at 298.15 K (vibrations below 60 cm^-1 counted as 60): 353.3 J/(mol K)
Rotational constants (GHz): 2.897, 1.589, 1.269